Conformers of C=C(/C=C\c1ccc(Cl)cc1)CCl (calculated, gas phase, atoms numbered as in the SMILES, hydrogens last, ±0.4 kJ/mol):

conformer  shape                                                     relative energy (kJ/mol)
1          C1-C2-C3-C4 -48°; C3-C4-C5-C6 139°; C1-C2-C12-Cl13 117°   0.00
2          C1-C2-C3-C4 159°; C3-C4-C5-C6 126°; C1-C2-C12-Cl13 116°   2.42
3          C1-C2-C3-C4 -44°; C3-C4-C5-C6 -44°; C1-C2-C12-Cl13 -114°  3.85
4          C1-C2-C3-C4 170°; C3-C4-C5-C6 120°; C1-C2-C12-Cl13 12°    5.22
5          C1-C2-C3-C4 50°; C3-C4-C5-C6 40°; C1-C2-C12-Cl13 2°       6.23